Calculated conformers of O=[N+]([O-])[C@H]1CCC[C@@H](CCSc2ncon2)C1 (isolated molecules, atoms numbered as in the SMILES, hydrogens last, from a machine-learned potential, ±0.1 kcal/mol):

conformer: shape | energy above the lowest (kcal/mol)
1: O1-N2-C4-C5 -64°; C7-C8-C9-C10 -55°; C8-C9-C10-S11 -57°; C9-C10-S11-C12 -177°; C10-S11-C12-N13 -180°; N2 on C4 equatorial; C9 on C8 equatorial | 0.00
2: O1-N2-C4-C5 -62°; C7-C8-C9-C10 -62°; C8-C9-C10-S11 -174°; C9-C10-S11-C12 -179°; C10-S11-C12-N13 -179°; N2 on C4 equatorial; C9 on C8 equatorial | 0.39
3: O1-N2-C4-C5 -59°; C7-C8-C9-C10 62°; C8-C9-C10-S11 179°; C9-C10-S11-C12 -76°; C10-S11-C12-N13 179°; N2 on C4 equatorial; C9 on C8 equatorial | 0.43
4: O1-N2-C4-C5 -61°; C7-C8-C9-C10 -177°; C8-C9-C10-S11 57°; C9-C10-S11-C12 70°; C10-S11-C12-N13 23°; N2 on C4 equatorial; C9 on C8 equatorial | 0.49
5: O1-N2-C4-C5 -57°; C7-C8-C9-C10 -169°; C8-C9-C10-S11 -177°; C9-C10-S11-C12 74°; C10-S11-C12-N13 14°; N2 on C4 equatorial; C9 on C8 equatorial | 0.56